Calculated reaction enthalpies from bond strengths (isolated molecules, 298.15 K, bond dissociation enthalpies in kJ/mol, machine-learned potential, ±2 kJ/mol):

N#Cc1cnccc1S + C → Cc1cnccc1S + C#N
Broken: C-C in N#Cc1cnccc1S 560, C-H in C 438
Formed: C-C in Cc1cnccc1S 437, C-H in C#N 528
ΔH = 998 - 965 = 33 kJ/mol

CC(=O)C(O)Cl + CCl → C + CC(=O)C(O)(Cl)Cl
Broken: H-C in CC(=O)C(O)Cl 347, C-Cl in CCl 350
Formed: H-C in C 438, C-Cl in CC(=O)C(O)(Cl)Cl 272
ΔH = 697 - 710 = -13 kJ/mol

NC=NN + BrBr → NN=CBr + NBr
Broken: C-N in NC=NN 415, Br-Br in BrBr 192
Formed: C-Br in NN=CBr 320, N-Br in NBr 218
ΔH = 607 - 538 = 69 kJ/mol

N#CC1CCCC1 + BrBr → Br + N#CC1(Br)CCCC1
Broken: H-C in N#CC1CCCC1 367, Br-Br in BrBr 192
Formed: H-Br in Br 365, C-Br in N#CC1(Br)CCCC1 235
ΔH = 559 - 600 = -41 kJ/mol